## Electron affinities of radicals (calculated, gas phase, 298.15 K, ±0.5 kcal/mol)

radical	anion	electron affinity (kcal/mol)
C=C[CH]C(=O)N(C)CC1CC1	C=C[CH-]C(=O)N(C)CC1CC1	37.2